**Bond dissociation enthalpy by substituent, computed (isolated molecules, 298.15 K, ±2 kJ/mol)**

| substituent | molecule | product | bond dissociation enthalpy (kJ/mol) |
| --- | --- | --- | --- |
| isopropyl | CC(C)c1ccc(C(F)(F)F)s1 | CC(C)c1[c]cc(C(F)(F)F)s1 + [H] | 485.1 |
| methoxy | COc1ccc(C(F)(F)F)s1 | COc1[c]cc(C(F)(F)F)s1 + [H] | 489.1 |
| bromo | FC(F)(F)c1ccc(Br)s1 | FC(F)(F)c1c[c]c(Br)s1 + [H] | 491.9 |
| cyano | N#Cc1ccc(C(F)(F)F)s1 | N#Cc1[c]cc(C(F)(F)F)s1 + [H] | 493.1 |
| 4-methylphenyl | Cc1ccc(-c2ccc(C(F)(F)F)s2)cc1 | Cc1ccc(-c2[c]cc(C(F)(F)F)s2)cc1 + [H] | 484.6 |
| acetyl | CC(=O)c1ccc(C(F)(F)F)s1 | CC(=O)c1[c]cc(C(F)(F)F)s1 + [H] | 485.0 |
| phenyl | FC(F)(F)c1ccc(-c2ccccc2)s1 | FC(F)(F)c1c[c]c(-c2ccccc2)s1 + [H] | 484.7 |
| H | FC(F)(F)c1cccs1 (2-trifluoromethylthiophene) | FC(F)(F)c1c[c]cs1 + [H] | 486.4 |
| trifluoromethyl | FC(F)(F)c1ccc(C(F)(F)F)s1 | FC(F)(F)c1[c]cc(C(F)(F)F)s1 + [H] | 492.7 |
| acetamido | CC(=O)Nc1ccc(C(F)(F)F)s1 | CC(=O)Nc1[c]cc(C(F)(F)F)s1 + [H] | 488.7 |
| ethyl | CCc1ccc(C(F)(F)F)s1 | CCc1[c]cc(C(F)(F)F)s1 + [H] | 485.3 |
| vinyl | C=Cc1ccc(C(F)(F)F)s1 | C=Cc1[c]cc(C(F)(F)F)s1 + [H] | 486.7 |
| carbamoyl | NC(=O)c1ccc(C(F)(F)F)s1 | NC(=O)c1[c]cc(C(F)(F)F)s1 + [H] | 481.7 |
| methyl | Cc1ccc(C(F)(F)F)s1 | Cc1[c]cc(C(F)(F)F)s1 + [H] | 485.5 |
| cyclopropyl | FC(F)(F)c1ccc(C2CC2)s1 | FC(F)(F)c1c[c]c(C2CC2)s1 + [H] | 485.1 |
| carboxy | O=C(O)c1ccc(C(F)(F)F)s1 | O=C(O)c1[c]cc(C(F)(F)F)s1 + [H] | 491.6 |